A distorted molecule, calculated positions (Å), displacements from the relaxed shape (Å), forces (kJ/mol/Å, ±0.9) and work on the way back, half of force times distance (kJ/mol). Atoms in the order of the SMILES, hydrogens last

## O=C(O)C/C=N/CCO

atom x y z dx dy dz Fx Fy Fz work
O1 -2.407 1.561 2.670 0.050 -0.053 -0.063 -555.8 582.7 681.2 50.8
C2 -1.820 0.952 1.957 0.000 0.000 0.000 516.4 -498.8 -596.4 0.0
O3 -2.363 -0.037 1.254 0.000 0.000 0.000 6.1 -68.9 -62.2 0.0
C4 -0.338 1.248 1.744 0.000 0.000 0.000 36.7 -17.2 -24.0 0.0
C5 0.481 0.362 0.858 0.000 0.000 0.000 5.2 2.5 -0.1 0.0
N6 -0.017 -0.593 0.188 0.000 0.000 0.000 4.8 1.3 0.4 0.0
C7 0.861 -1.343 -0.690 0.000 0.000 0.000 0.1 4.2 -0.4 0.0
C8 0.639 -0.917 -2.125 0.000 0.000 0.000 -0.1 -2.5 1.8 0.0
O9 1.120 0.411 -2.246 0.000 0.000 0.000 -0.2 2.2 -1.7 0.0
H10 -1.656 -0.453 0.702 0.000 0.000 0.000 -14.6 0.3 4.4 0.0
H11 -0.277 2.268 1.360 0.000 0.000 0.000 -0.4 0.6 -1.5 0.0
H12 0.121 1.291 2.733 0.000 0.000 0.000 -0.9 -1.7 -0.1 0.0
H13 1.549 0.589 0.804 0.000 0.000 0.000 1.4 -1.3 -1.4 0.0
H14 0.631 -2.402 -0.590 0.000 0.000 0.000 -0.8 -2.0 -0.3 0.0
H15 1.913 -1.182 -0.434 0.000 0.000 0.000 1.4 -0.4 -0.3 0.0
H16 1.185 -1.594 -2.786 0.000 0.000 0.000 1.0 -0.5 -0.7 0.0
H17 -0.425 -0.975 -2.362 0.000 0.000 0.000 -0.9 0.4 0.0 0.0
H18 0.858 0.759 -3.099 0.000 0.000 0.000 0.2 -0.8 1.3 0.0

Sum of the work: 50.8 kJ/mol. Energy above the relaxed shape: 45.2 kJ/mol